**Deprotonation enthalpies, computed (isolated molecules, 298.15 K, from a machine-learned potential, ±1.9 kJ/mol)**

OCc1ccnnn1

ion formed: atom, deprotonation enthalpy (kJ/mol)
[O-]Cc1ccnnn1: O, 1492

CS(=O)(=O)NCO

CS(=O)(=O)[N-]CO: N, 1431
CS(=O)(=O)NC[O-]: O, 1477
[CH2-]S(=O)(=O)NCO: C, 1509